**Electron affinities of radicals (calculated, gas phase, 298.15 K, from a machine-learned potential, ±3 kJ/mol)**

| radical | anion | electron affinity (kJ/mol) |
| --- | --- | --- |
| CC(CC(O)c1c(C([O])=O)ccc2c1CCSC2)c1ccccc1 | CC(CC(O)c1c(C(=O)[O-])ccc2c1CCSC2)c1ccccc1 | 408.0 |